Calculated geometry and vibrations of C[C@@H]1CC[C@@H]([S@@](C)=O)C1=O, C7H12O2S (isolated molecules, Å, at the energy minimum)

Vibrational wavenumbers, cm⁻¹: 37, 72, 143, 155, 199, 227, 238, 256, 267, 325, 357, 371, 480, 539, 566, 670, 702, 742, 808, 858, 913, 949, 963, 967, 988, 1007, 1040, 1100, 1111, 1136, 1168, 1176, 1216, 1224, 1289, 1311, 1321, 1332, 1347, 1372, 1416, 1462, 1470, 1497, 1504, 1506, 1509, 1785, 3001, 3038, 3042, 3044, 3048, 3058, 3114, 3119, 3135, 3142, 3151, 3163
Zero-point energy: 479.4 kJ/mol
Entropy at 298.15 K (vibrations below 60 cm^-1 counted as 60): 427.5 J/(mol K)
Rotational constants (GHz): 2.217, 0.793, 0.621

22
C[C@@H]1CC[C@@H]([S@@](C)=O)C1=O C7H12O2S
H 2.521 -0.022 -0.364
H 1.613 -2.349 0.627
H -1.139 3.257 -2.438
C 0.445 0.657 -0.382
C -0.380 -1.435 0.665
H -1.695 2.408 -0.957
H -0.853 -2.939 2.137
H 1.456 -0.937 1.670
C 1.145 -1.371 0.716
C -1.089 -1.899 1.922
H -2.167 -1.800 1.812
O 1.410 1.807 -2.553
C -0.833 2.741 -1.531
H 0.745 1.503 0.240
H -0.671 -2.070 -0.181
H -0.179 3.379 -0.939
C -0.771 -0.027 0.247
S 0.111 1.309 -2.044
H -0.780 -1.295 2.776
O -1.857 0.479 0.399
H 1.450 -0.965 -1.387
C 1.519 -0.431 -0.436